**Reaction enthalpies from bond strengths (computed, gas phase, 298.15 K, bond dissociation enthalpies in kJ/mol, ±2 kJ/mol)**

O=C(O)CN=CCC1CC1 + CCl (chloromethane) -> CCN=CCC1CC1 + O=C(O)Cl; broken C-C in O=C(O)CN=CCC1CC1 336, C-Cl in CCl (chloromethane) 350; formed C-C in CCN=CCC1CC1 329, C-Cl in O=C(O)Cl 352; ΔH 686 - 681 = 5 kJ/mol